Calculated forces (meV/Å, ±9) and positions (Å), distorted molecules. Atoms in the order of the SMILES, hydrogens last

**C=C/C=C\C(=O)C1CCC1**

Energy above the relaxed shape: 475 meV

atom Fx Fy Fz x y z
C1 1436 -116 877 3.806 -1.011 2.154
C2 -2011 -2453 -1099 2.674 -0.873 1.488
C3 1378 875 412 2.256 0.350 0.862
C4 -1296 -1999 78 1.183 0.632 0.132
C5 588 1287 -622 0.098 -0.362 -0.210
O6 -38 -1088 541 0.085 -1.504 0.162
C7 -1741 -139 1380 -0.971 0.188 -1.102
C8 1536 1322 -1761 -1.983 1.205 -0.373
C9 -728 -1367 2960 -3.119 0.556 -1.179
C10 550 67 -2485 -2.233 -0.686 -1.366
H11 -497 302 -394 4.166 -1.939 2.615
H12 -63 197 26 4.483 -0.177 2.283
H13 834 1318 562 2.026 -1.782 1.277
H14 -113 136 46 2.983 1.150 0.990
H15 12 1390 -495 1.020 1.588 -0.253
H16 334 438 -658 -0.567 0.614 -1.990
H17 -579 -1064 66 -1.717 2.294 -0.515
H18 -196 -366 961 -2.010 1.015 0.669
H19 -318 1197 -1995 -3.314 1.023 -2.074
H20 1014 160 -581 -4.094 0.406 -0.630
H21 61 592 1463 -2.285 -1.197 -2.388
H22 -163 -692 718 -2.335 -1.407 -0.597

**N#Cc1ccc(/C=C\c2ccco2)cc1**

Energy above the relaxed shape: 2781 meV

atom Fx Fy Fz x y z
N1 16 -13 4 4.733 -3.012 0.535
C2 -19 17 -1 3.915 -2.240 0.257
C3 -5 18 7 2.902 -1.286 -0.087
C4 -8 1 -38 1.623 -1.722 -0.439
C5 -60 -58 -1 0.644 -0.798 -0.767
C6 -30 1 6 0.919 0.572 -0.747
C7 351 -305 124 -0.080 1.580 -1.134
C8 2519 3950 -4111 -1.383 1.654 -0.807
C9 1722 -7595 6750 -2.349 1.129 -0.145
C10 -4402 1426 -470 -3.513 0.882 0.347
C11 45 14 -55 -3.761 -0.080 1.371
C12 1560 1589 -1910 -2.553 -0.613 1.677
O13 -737 -167 139 -1.573 -0.059 0.917
C14 -64 31 -25 2.214 0.992 -0.424
C15 45 -10 3 3.197 0.078 -0.083
H16 -6 16 3 1.408 -2.781 -0.462
H17 20 32 62 -0.340 -1.141 -1.051
H18 -80 10 106 0.299 2.374 -1.767
H19 532 1053 -930 -1.953 2.462 -1.248
H20 -1190 -69 317 -4.227 1.517 -0.147
H21 -97 154 -144 -4.703 -0.335 1.821
H22 -109 -97 161 -2.232 -1.358 2.381
H23 7 2 6 2.444 2.049 -0.428
H24 -10 -1 -1 4.191 0.410 0.181

**O=C(/C=C(/O)CCl)CCCO**

Energy above the relaxed shape: 6365 meV

atom Fx Fy Fz x y z
O1 -1294 2158 -756 -0.682 0.336 -1.279
C2 1730 -4138 -183 -0.371 -0.371 -0.369
C3 -3819 -4845 5991 1.029 -0.970 -0.417
C4 7706 4410 -3617 2.025 -0.592 -1.081
O5 -20917 -19128 20199 3.425 -0.929 -0.853
C6 -1909 -260 3031 1.976 0.648 -2.094
Cl7 -625 158 -476 3.575 1.120 -2.672
C8 1552 -842 2173 -1.410 -1.073 0.537
C9 10989 6155 -5650 -1.605 -0.372 1.905
C10 1756 154 1619 -1.748 1.190 1.589
O11 752 -1493 -1853 -2.723 1.556 0.667
H12 -596 2715 -1621 1.239 -1.942 0.304
H13 17392 18376 -20140 3.808 -0.521 -1.296
H14 1209 -1029 -1082 1.474 1.492 -1.483
H15 655 272 -987 1.186 0.371 -2.782
H16 -444 -787 -327 -2.340 -0.952 0.012
H17 -881 1983 -1777 -1.072 -2.154 0.900
H18 -8358 -4060 5551 -2.296 -0.715 2.372
H19 -2355 146 -1291 -0.582 -0.465 2.539
H20 -186 -120 -41 -1.944 1.727 2.521
H21 -1091 -948 470 -0.739 1.626 1.242
H22 -1266 1123 766 -2.321 1.148 -0.157

**O[C@@H](/C=C\S)C(F)F**

Energy above the relaxed shape: 224 meV

atom Fx Fy Fz x y z
O1 1049 -233 -2160 0.774 -1.246 0.568
C2 150 122 2646 0.571 -0.003 -0.115
C3 46 45 -180 -0.848 0.444 -0.113
C4 -911 -398 -235 -1.806 -0.240 -0.725
S5 438 -272 1 -1.699 -1.772 -1.553
C6 163 -2536 75 1.469 1.024 0.588
F7 160 -89 494 1.017 1.203 1.851
F8 18 2661 -1266 1.354 2.155 -0.028
H9 -1025 252 1662 0.331 -1.243 1.381
H10 450 -315 -1473 0.945 -0.134 -1.085
H11 95 287 159 -1.128 1.356 0.377
H12 334 100 90 -2.840 0.106 -0.738
H13 -364 210 -118 -0.500 -2.179 -1.068
H14 -601 164 304 2.530 0.698 0.592